Computed isomers of C10H16Si (gas phase, 298.15 K, ±0.2 kcal/mol)

isomer	relative enthalpy (kcal/mol)
C#C[C@@H]1C[C@@H]1/C=C/[Si](C)(C)C	0.0
C#C[C@@H]1C[C@H]1/C=C/[Si](C)(C)C	0.9
C#C[C@@H]1C[C@H]1/C=C\[Si](C)(C)C	1.3
C#C[C@@H]1C[C@@H]1/C=C\[Si](C)(C)C	1.9